Reaction enthalpies from bond strengths, calculated (isolated molecules, 298.15 K, bond dissociation enthalpies in kJ/mol, machine-learned potential, ±2 kJ/mol)

O=Cc1cccnc1Cl + CCl → Cc1cccnc1Cl + O=CCl; broken C-C in O=Cc1cccnc1Cl 411.3, C-Cl in CCl 349.7; formed C-C in Cc1cccnc1Cl 444.0, C-Cl in O=CCl 347.1; ΔH 761.0 - 791.1 = -30.1 kJ/mol